## Computed conformers (gas phase, atoms numbered as in the SMILES, hydrogens last, machine-learned potential, ±0.1 kcal/mol)

### CN(C)CCc1ccc(C(F)F)cc1S

{"conformer": "1", "shape": "C1-N2-C4-C5 -142°; N2-C4-C5-C6 -64°; C4-C5-C6-C7 -89°; C8-C9-C10-F11 150°; C13-C14-S15-H30 142°", "energy_above_the_lowest_kcal_per_mol": 0.00}
{"conformer": "2", "shape": "C1-N2-C4-C5 -96°; N2-C4-C5-C6 62°; C4-C5-C6-C7 90°; C8-C9-C10-F11 -62°; C13-C14-S15-H30 -143°", "energy_above_the_lowest_kcal_per_mol": 0.20}
{"conformer": "3", "shape": "C1-N2-C4-C5 -166°; N2-C4-C5-C6 121°; C4-C5-C6-C7 110°; C8-C9-C10-F11 31°; C13-C14-S15-H30 -167°", "energy_above_the_lowest_kcal_per_mol": 0.52}
{"conformer": "4", "shape": "C1-N2-C4-C5 -70°; N2-C4-C5-C6 -177°; C4-C5-C6-C7 92°; C8-C9-C10-F11 -35°; C13-C14-S15-H30 4°", "energy_above_the_lowest_kcal_per_mol": 0.67}
{"conformer": "5", "shape": "C1-N2-C4-C5 -163°; N2-C4-C5-C6 64°; C4-C5-C6-C7 -96°; C8-C9-C10-F11 -35°; C13-C14-S15-H30 -3°", "energy_above_the_lowest_kcal_per_mol": 0.87}

### CN[C@]12CCC[C@H](C(=O)Nc3ncc[nH]3)[C@H]1COCC2

{"conformer": "1", "shape": "C1-N2-C3-C4 -57°; C6-C7-C8-O9 -52°; C7-C8-N10-C11 178°; C8-N10-C11-N12 -179°; N2 on C3 equatorial; C20 on C3 axial; C8 on C7 equatorial; C17 on C16 equatorial; N2 on C3 axial; C4 on C3 equatorial; C7 on C16 axial; hydrogen bond N15-H···O9 2.04 Å", "energy_above_the_lowest_kcal_per_mol": 0.00}
{"conformer": "2", "shape": "C1-N2-C3-C4 -173°; C6-C7-C8-O9 -161°; C7-C8-N10-C11 178°; C8-N10-C11-N12 179°; hydrogen bond N15-H···O9 2.04 Å", "energy_above_the_lowest_kcal_per_mol": 5.36}
{"conformer": "3", "shape": "C1-N2-C3-C4 -63°; C6-C7-C8-O9 150°; C7-C8-N10-C11 -176°; C8-N10-C11-N12 179°; hydrogen bond N15-H···O9 2.04 Å", "energy_above_the_lowest_kcal_per_mol": 5.75}
{"conformer": "4", "shape": "C1-N2-C3-C4 -64°; C6-C7-C8-O9 -88°; C7-C8-N10-C11 -175°; C8-N10-C11-N12 177°; hydrogen bond N15-H···O9 2.05 Å", "energy_above_the_lowest_kcal_per_mol": 6.84}
{"conformer": "5", "shape": "C1-N2-C3-C4 -61°; C6-C7-C8-O9 145°; C7-C8-N10-C11 -177°; C8-N10-C11-N12 179°; hydrogen bond N15-H···O9 2.04 Å", "energy_above_the_lowest_kcal_per_mol": 7.80}

### CN[C@]12CCC[C@@H](C(=O)Nc3ncc[nH]3)[C@H]1COCC2

{"conformer": "1", "shape": "C1-N2-C3-C4 -57°; C6-C7-C8-O9 31°; C7-C8-N10-C11 -176°; C8-N10-C11-N12 180°; N2 on C3 axial; C20 on C3 equatorial; C8 on C7 equatorial; C17 on C16 axial; N2 on C3 equatorial; C4 on C3 axial; C7 on C16 equatorial; hydrogen bond N15-H···O9 2.05 Å", "energy_above_the_lowest_kcal_per_mol": 0.00}
{"conformer": "2", "shape": "C1-N2-C3-C4 -65°; C6-C7-C8-O9 -176°; C7-C8-N10-C11 180°; C8-N10-C11-N12 180°; N2 on C3 axial; C20 on C3 equatorial; C8 on C7 equatorial; C17 on C16 axial; N2 on C3 equatorial; C4 on C3 axial; C7 on C16 equatorial; hydrogen bond N15-H···O9 2.03 Å", "energy_above_the_lowest_kcal_per_mol": 0.31}
{"conformer": "3", "shape": "C1-N2-C3-C4 -62°; C6-C7-C8-O9 178°; C7-C8-N10-C11 -180°; C8-N10-C11-N12 -179°; hydrogen bond N15-H···O9 2.04 Å", "energy_above_the_lowest_kcal_per_mol": 5.42}
{"conformer": "4", "shape": "C1-N2-C3-C4 -45°; C6-C7-C8-O9 27°; C7-C8-N10-C11 9°; C8-N10-C11-N12 171°; N2 on C3 axial; C20 on C3 equatorial; C8 on C7 equatorial; C17 on C16 axial; N2 on C3 equatorial; C4 on C3 axial; C7 on C16 equatorial; hydrogen bond N15-H···N2 2.13 Å", "energy_above_the_lowest_kcal_per_mol": 5.82}
{"conformer": "5", "shape": "C1-N2-C3-C4 -62°; C6-C7-C8-O9 128°; C7-C8-N10-C11 -178°; C8-N10-C11-N12 179°; hydrogen bond N15-H···O9 2.05 Å", "energy_above_the_lowest_kcal_per_mol": 6.14}

### CN[C@]12CCC[C@@H](C(=O)Nc3ncc[nH]3)[C@@H]1COCC2

{"conformer": "1", "shape": "C1-N2-C3-C4 -52°; C6-C7-C8-O9 74°; C7-C8-N10-C11 176°; C8-N10-C11-N12 -178°; hydrogen bond N2-H···O18 2.25 Å; hydrogen bond N15-H···O9 2.05 Å", "energy_above_the_lowest_kcal_per_mol": 0.00}
{"conformer": "2", "shape": "C1-N2-C3-C4 -52°; C6-C7-C8-O9 71°; C7-C8-N10-C11 179°; C8-N10-C11-N12 -180°; hydrogen bond N2-H···O18 2.25 Å; hydrogen bond N15-H···O9 2.04 Å", "energy_above_the_lowest_kcal_per_mol": 0.01}
{"conformer": "3", "shape": "C1-N2-C3-C4 -52°; C6-C7-C8-O9 -123°; C7-C8-N10-C11 179°; C8-N10-C11-N12 -178°; hydrogen bond N2-H···O18 2.24 Å; hydrogen bond N15-H···O9 2.05 Å", "energy_above_the_lowest_kcal_per_mol": 1.75}
{"conformer": "4", "shape": "C1-N2-C3-C4 180°; C6-C7-C8-O9 62°; C7-C8-N10-C11 179°; C8-N10-C11-N12 -180°; hydrogen bond N15-H···O9 2.05 Å", "energy_above_the_lowest_kcal_per_mol": 5.71}
{"conformer": "5", "shape": "C1-N2-C3-C4 178°; C6-C7-C8-O9 57°; C7-C8-N10-C11 -179°; C8-N10-C11-N12 179°; hydrogen bond N15-H···O9 2.05 Å", "energy_above_the_lowest_kcal_per_mol": 5.73}